Conformers, computed (isolated molecules, atoms numbered as in the SMILES, hydrogens last, ±0.004 eV)

FC(F)(F)NC(=S)NOc1ccccc1:

conformer: shape | ΔE (eV)
1: F1-C2-N5-C6 61°; C2-N5-C6-S7 1°; N5-C6-N8-O9 24°; C6-N8-O9-C10 -117°; N8-O9-C10-C11 -173° | 0.000
2: F1-C2-N5-C6 -178°; C2-N5-C6-S7 -3°; N5-C6-N8-O9 -24°; C6-N8-O9-C10 120°; N8-O9-C10-C11 172° | 0.000
3: F1-C2-N5-C6 49°; C2-N5-C6-S7 -147°; N5-C6-N8-O9 169°; C6-N8-O9-C10 100°; N8-O9-C10-C11 2° | 0.135
4: F1-C2-N5-C6 -29°; C2-N5-C6-S7 155°; N5-C6-N8-O9 -34°; C6-N8-O9-C10 142°; N8-O9-C10-C11 -3° | 0.136

CC(=O)c1nnc(C(N)=O)o1:

1: C1-C2-C4-N5 0°; N6-C7-C8-N9 -1°; C7-C8-N9-H15 0° | 0.000
2: C1-C2-C4-N5 180°; N6-C7-C8-N9 0°; C7-C8-N9-H15 -179° | 0.089
3: C1-C2-C4-N5 0°; N6-C7-C8-N9 -180°; C7-C8-N9-H15 180° | 0.119
4: C1-C2-C4-N5 180°; N6-C7-C8-N9 179°; C7-C8-N9-H15 3° | 0.310

CC(C)[C@@]1(F)CCO[C@@H](Br)[C@@H]2NCNC[C@H]21:

1: C1-C2-C4-F5 -56° | 0.000
2: C1-C2-C4-F5 179° | 0.036
3: C1-C2-C4-F5 -62° | 0.097
4: C1-C2-C4-F5 176° | 0.104
5: C1-C2-C4-F5 -63°; C9 on C11 equatorial; C4 on C16 equatorial | 0.137

CC(C)[C@@]1(F)CCO[C@H](Br)[C@@H]2NCNC[C@@H]21:

1: C1-C2-C4-F5 59°; C9 on C11 equatorial; C4 on C16 axial | 0.000
2: C1-C2-C4-F5 56°; C9 on C11 equatorial; C4 on C16 axial | 0.063
3: C1-C2-C4-F5 -56°; C9 on C11 equatorial; C4 on C16 axial | 0.107
4: C1-C2-C4-F5 -45°; C9 on C11 equatorial; C4 on C16 axial | 0.127

COc1nnn([P@@](C)C/C=N/O)n1:

1: C1-O2-C3-N4 -1°; N5-N6-P7-C8 132°; N6-P7-C9-C10 -178°; P7-C9-C10-N11 106°; C10-N11-O12-H23 -178° | 0.000
2: C1-O2-C3-N4 -180°; N5-N6-P7-C8 135°; N6-P7-C9-C10 -176°; P7-C9-C10-N11 107°; C10-N11-O12-H23 -178° | 0.006
3: C1-O2-C3-N4 178°; N5-N6-P7-C8 139°; N6-P7-C9-C10 71°; P7-C9-C10-N11 -109°; C10-N11-O12-H23 -178° | 0.006
4: C1-O2-C3-N4 -1°; N5-N6-P7-C8 124°; N6-P7-C9-C10 66°; P7-C9-C10-N11 109°; C10-N11-O12-H23 -180° | 0.008

COc1nnn([P@@](C)C/C=N\O)n1:

1: C1-O2-C3-N4 -2°; N5-N6-P7-C8 128°; N6-P7-C9-C10 -67°; P7-C9-C10-N11 -93°; C10-N11-O12-H23 -177° | 0.000
2: C1-O2-C3-N4 1°; N5-N6-P7-C8 24°; N6-P7-C9-C10 -52°; P7-C9-C10-N11 -96°; C10-N11-O12-H23 -178° | 0.015
3: C1-O2-C3-N4 -180°; N5-N6-P7-C8 -119°; N6-P7-C9-C10 -60°; P7-C9-C10-N11 -92°; C10-N11-O12-H23 -176° | 0.023
4: C1-O2-C3-N4 -1°; N5-N6-P7-C8 125°; N6-P7-C9-C10 69°; P7-C9-C10-N11 85°; C10-N11-O12-H23 180° | 0.026
5: C1-O2-C3-N4 0°; N5-N6-P7-C8 132°; N6-P7-C9-C10 -177°; P7-C9-C10-N11 101°; C10-N11-O12-H23 177° | 0.029